Enthalpies of homolysis of COC1CCCC1S(N)(=O)=O (computed, gas phase, 298.15 K, from a machine-learned potential, ±2 kJ/mol)

| bond | radicals formed | enthalpy of homolysis (kJ/mol) |
| --- | --- | --- |
| C-S | COC1[CH]CCC1 + N[S](=O)=O | 314.7 |
| N-S | COC1CCCC1[S](=O)=O + [NH2] | 323.9 |
| C-O | C[O] + NS(=O)(=O)C1[CH]CCC1 | 352.2 |
| C-O | [CH3] + NS(=O)(=O)C1CCCC1[O] | 355.2 |
| C-H | CO[C]1CCCC1S(N)(=O)=O + [H] | 394.9 |
| C-H | [CH2]OC1CCCC1S(N)(=O)=O + [H] | 406.6 |
| C-H | COC1CCC[C]1S(N)(=O)=O + [H] | 406.7 |
| C-H | COC1CC[CH]C1S(N)(=O)=O + [H] | 409.0 |
| C-H | COC1[CH]CCC1S(N)(=O)=O + [H] | 413.9 |
| C-H | COC1C[CH]CC1S(N)(=O)=O + [H] | 414.1 |
| N-H | COC1CCCC1S([NH])(=O)=O + [H] | 446.6 |